Computed positions (Å) and forces (eV/Å, ±0.009), one bond to hydrogen stretched or pressed. Atoms in the order of the SMILES, hydrogens last

molecule                      bond    relaxed length (Å)  length (Å)  force on H, away from its neighbour (eV/Å)  energy above the relaxed shape (eV)
CN(C)[C@H]1C=C[C@@H](CF)C=C1  C4–H18  1.097               0.964       6.129                                       0.353
C=C[C@@H](N/C=C/CC)C1CCC1     N4–H17  1.007               0.886       8.182                                       0.435
COCCCN(C)C                    C7–H18  1.089               1.416       -4.449                                      0.987

CN(C)[C@H]1C=C[C@@H](CF)C=C1

25
positions, forces
C -1.960 -0.220 0.645 -0.057 -0.035 0.007
N -1.401 -1.367 -0.050 -0.097 0.129 0.069
C -1.522 -2.564 0.762 0.006 -0.005 -0.011
C -0.021 -1.141 -0.511 -1.683 5.079 2.172
C -0.032 -0.145 -1.632 -0.005 0.115 0.004
C 0.705 0.964 -1.653 -0.009 0.021 -0.011
C 1.633 1.369 -0.547 -0.025 -0.003 -0.006
C 1.223 2.739 -0.030 -0.002 0.024 -0.009
F 2.161 3.201 0.884 -0.007 -0.008 0.000
C 1.669 0.367 0.565 0.002 -0.043 0.040
C 0.938 -0.748 0.579 0.034 0.145 0.038
H -1.479 -0.028 1.615 0.000 0.001 -0.010
H -1.858 0.670 0.029 0.004 0.009 -0.002
H -3.021 -0.399 0.819 0.019 0.012 0.006
H -1.114 -3.417 0.222 0.005 -0.006 -0.002
H -1.013 -2.488 1.733 -0.005 0.003 0.002
H -2.577 -2.756 0.955 0.019 -0.004 -0.006
H 0.259 -1.990 -0.873 1.767 -5.404 -2.290
H -0.698 -0.374 -2.455 0.004 -0.006 0.001
H 0.639 1.632 -2.505 0.007 -0.010 0.000
H 2.644 1.487 -0.953 0.009 0.000 -0.003
H 0.259 2.689 0.478 0.011 0.001 -0.003
H 1.172 3.464 -0.843 -0.003 -0.008 0.011
H 2.331 0.590 1.393 0.000 0.000 -0.008
H 1.023 -1.421 1.424 0.007 -0.006 0.011

C=C[C@@H](N/C=C/CC)C1CCC1

31
positions, forces
C 1.495 -1.332 -1.383 0.014 -0.014 -0.013
C 0.439 -1.456 -0.583 -0.014 0.018 -0.002
C 0.094 -0.503 0.528 0.054 0.121 0.023
N -1.269 -0.004 0.459 5.510 5.283 -2.373
C -1.675 0.808 -0.595 0.064 0.080 0.026
C -0.895 1.459 -1.465 0.003 0.037 -0.026
C -1.438 2.379 -2.516 -0.018 -0.020 -0.017
C -1.063 1.928 -3.926 -0.006 -0.039 0.019
C 0.298 -1.162 1.880 -0.034 0.013 -0.021
C 0.240 -0.273 3.142 -0.009 -0.049 0.005
C 1.416 -1.095 3.717 -0.006 -0.008 0.020
C 1.731 -1.570 2.281 -0.003 -0.036 -0.013
H 1.712 -2.060 -2.152 0.002 0.008 0.009
H 2.171 -0.492 -1.289 -0.008 -0.003 0.000
H -0.233 -2.302 -0.700 -0.001 -0.016 -0.006
H 0.763 0.362 0.473 0.024 -0.022 -0.007
H -1.875 -0.602 0.705 -5.626 -5.452 2.364
H -2.751 0.942 -0.640 0.007 -0.013 0.005
H 0.179 1.321 -1.444 -0.002 -0.001 0.006
H -2.525 2.435 -2.422 0.009 0.001 0.004
H -1.061 3.393 -2.357 0.004 -0.003 0.006
H -1.478 0.942 -4.135 0.007 0.022 -0.001
H 0.020 1.858 -4.030 0.007 0.004 -0.006
H -1.429 2.625 -4.679 -0.008 0.012 -0.006
H -0.380 -2.015 1.978 0.002 -0.004 0.011
H 0.540 0.745 2.900 0.004 0.026 0.000
H -0.690 -0.245 3.705 0.007 0.009 -0.006
H 1.062 -1.917 4.337 -0.001 0.014 -0.011
H 2.195 -0.558 4.253 0.007 0.002 0.007
H 2.462 -0.923 1.795 0.010 0.014 -0.001
H 2.027 -2.606 2.133 0.001 0.014 0.004

COCCCN(C)C

23
positions, forces
C -3.117 1.076 0.386 -0.008 -0.013 0.015
O -2.031 0.866 -0.483 0.013 0.003 -0.011
C -0.853 1.477 0.004 -0.028 0.005 0.033
C 0.283 1.135 -0.932 0.014 0.001 -0.010
C 0.577 -0.358 -0.969 -0.021 -0.064 -0.060
N 0.966 -0.895 0.328 0.156 -0.291 0.333
C 0.904 -2.345 0.305 0.808 -1.036 3.206
C 2.302 -0.470 0.703 0.020 0.013 -0.017
H -2.924 0.637 1.371 0.001 0.004 -0.007
H -3.987 0.597 -0.056 0.005 0.003 0.006
H -3.322 2.143 0.516 0.003 -0.001 -0.008
H -0.995 2.564 0.055 0.006 -0.004 0.002
H -0.634 1.108 1.012 -0.003 0.009 -0.015
H 0.023 1.463 -1.941 0.003 -0.014 0.012
H 1.167 1.701 -0.635 -0.002 -0.005 0.002
H 1.353 -0.563 -1.726 -0.003 0.001 0.003
H -0.329 -0.875 -1.282 -0.025 -0.002 -0.016
H 1.233 -2.857 1.583 -1.033 1.567 -4.034
H 1.599 -2.782 -0.430 0.105 -0.100 0.315
H -0.106 -2.664 0.055 0.020 -0.093 0.256
H 2.555 -0.887 1.676 -0.016 -0.013 -0.010
H 3.060 -0.802 -0.024 -0.007 0.004 0.018
H 2.352 0.613 0.778 -0.006 0.027 -0.014